Computed proton affinities (isolated molecules, 298.15 K, ±0.5 kcal/mol)

**CNC1CCCCC1C**

ion formed	atom	proton affinity (kcal/mol)
C[NH2+]C1CCCCC1C	N	231.1

**NCN1CCC(N)C1**

ion formed	atom	proton affinity (kcal/mol)
NC[NH+]1CCC(N)C1	N	239.7
NC1CCN(C[NH3+])C1	N	235.2
NCN1CCC([NH3+])C1	N	234.5

**O=C(O)c1nonc1F**

ion formed	atom	proton affinity (kcal/mol)
OC(=[OH+])c1nonc1F	O	177.0
O=C(O)c1[nH+]onc1F	N	176.5
O=C(O)c1no[nH+]c1F	N	174.7
O=C([OH2+])c1nonc1F	O	157.0

**N#Cc1csc(CN)n1**

ion formed	atom	proton affinity (kcal/mol)
N#Cc1csc(CN)[nH+]1	N	213.7
N#Cc1csc(C[NH3+])n1	N	212.7
[NH+]#Cc1csc(CN)n1	N	196.7